## Calculated bond dissociation enthalpies (isolated molecules, 298.15 K, ±3 kJ/mol)

### CC(=O)NCNS(=O)(=O)c1cccc([N+](=O)[O-])c1

bond	radicals formed	bond dissociation enthalpy (kJ/mol)
C-C	methyl radical, [CH3] + O=[C]NCNS(=O)(=O)c1cccc([N+](=O)[O-])c1	380.6
C-N	acetyl radical, C[C]=O + [NH]CNS(=O)(=O)c1cccc([N+](=O)[O-])c1	420.6
C-N	CC([NH])=O + [CH2]NS(=O)(=O)c1cccc([N+](=O)[O-])c1	400.4
C-N	[CH2]NC(C)=O + [NH]S(=O)(=O)c1cccc([N+](=O)[O-])c1	369.7
N-S	CC(=O)NC[NH] + O=[N+]([O-])c1cccc([S](=O)=O)c1	326.5
C-S	CC(=O)NCN[S](=O)=O + O=[N+]([O-])c1c[c]ccc1	353.0
C-H	[CH2]C(=O)NCNS(=O)(=O)c1cccc([N+](=O)[O-])c1 + hydrogen atom, [H]	411.9
N-H	CC(=O)[N]CNS(=O)(=O)c1cccc([N+](=O)[O-])c1 + hydrogen atom, [H]	456.0
C-H	CC(=O)N[CH]NS(=O)(=O)c1cccc([N+](=O)[O-])c1 + hydrogen atom, [H]	394.4
N-H	CC(=O)NC[N]S(=O)(=O)c1cccc([N+](=O)[O-])c1 + hydrogen atom, [H]	449.6
C-H	CC(=O)NCNS(=O)(=O)c1[c]ccc([N+](=O)[O-])c1 + hydrogen atom, [H]	482.6
C-H	CC(=O)NCNS(=O)(=O)c1c[c]cc([N+](=O)[O-])c1 + hydrogen atom, [H]	476.3
C-H	CC(=O)NCNS(=O)(=O)c1cc[c]c([N+](=O)[O-])c1 + hydrogen atom, [H]	485.3
C-H	CC(=O)NCNS(=O)(=O)c1[c]c([N+](=O)[O-])ccc1 + hydrogen atom, [H]	489.8
C-N	CC(=O)NCNS(=O)(=O)c1c[c]ccc1 + O=[N+][O-]	298.4

### CC(=O)NCNS(=O)(=O)c1ccccc1

bond	radicals formed	bond dissociation enthalpy (kJ/mol)
C-C	methyl radical, [CH3] + O=[C]NCNS(=O)(=O)c1ccccc1	377.0
C-N	acetyl radical, C[C]=O + [NH]CNS(=O)(=O)c1ccccc1	417.3
C-N	CC([NH])=O + [CH2]NS(=O)(=O)c1ccccc1	398.1
C-N	[CH2]NC(C)=O + [NH]S(=O)(=O)c1ccccc1	364.9
N-S	CC(=O)NC[NH] + O=[S](=O)c1ccccc1	320.0
C-S	CC(=O)NCN[S](=O)=O + phenyl radical, [c]1ccccc1	356.4
C-H	[CH2]C(=O)NCNS(=O)(=O)c1ccccc1 + hydrogen atom, [H]	411.5
N-H	CC(=O)[N]CNS(=O)(=O)c1ccccc1 + hydrogen atom, [H]	457.4
C-H	CC(=O)N[CH]NS(=O)(=O)c1ccccc1 + hydrogen atom, [H]	391.0
N-H	CC(=O)NC[N]S(=O)(=O)c1ccccc1 + hydrogen atom, [H]	439.1
C-H	CC(=O)NCNS(=O)(=O)c1[c]cccc1 + hydrogen atom, [H]	478.0
C-H	CC(=O)NCNS(=O)(=O)c1c[c]ccc1 + hydrogen atom, [H]	469.0
C-H	CC(=O)NCNS(=O)(=O)c1cc[c]cc1 + hydrogen atom, [H]	473.1

### CC(=O)Nc1cccc(S(=O)(=O)NCBr)c1

bond	radicals formed	bond dissociation enthalpy (kJ/mol)
C-C	methyl radical, [CH3] + O=[C]Nc1cccc(S(=O)(=O)NCBr)c1	384.3
C-N	acetyl radical, C[C]=O + [NH]c1cccc(S(=O)(=O)NCBr)c1	350.3
C-N	CC([NH])=O + O=S(=O)(NCBr)c1c[c]ccc1	460.2
C-S	CC(=O)Nc1c[c]ccc1 + O=[S](=O)NCBr	358.5
N-S	CC(=O)Nc1cccc([S](=O)=O)c1 + [NH]CBr	309.2
C-N	CC(=O)Nc1cccc(S([NH])(=O)=O)c1 + [CH2]Br	373.6
C-Br	[CH2]NS(=O)(=O)c1cccc(NC(C)=O)c1 + bromine atom, [Br]	276.4
C-H	[CH2]C(=O)Nc1cccc(S(=O)(=O)NCBr)c1 + hydrogen atom, [H]	407.0
N-H	CC(=O)[N]c1cccc(S(=O)(=O)NCBr)c1 + hydrogen atom, [H]	420.7
C-H	CC(=O)Nc1[c]ccc(S(=O)(=O)NCBr)c1 + hydrogen atom, [H]	487.0
C-H	CC(=O)Nc1c[c]cc(S(=O)(=O)NCBr)c1 + hydrogen atom, [H]	486.1
C-H	CC(=O)Nc1cc[c]c(S(=O)(=O)NCBr)c1 + hydrogen atom, [H]	478.1
N-H	CC(=O)Nc1cccc(S(=O)(=O)[N]CBr)c1 + hydrogen atom, [H]	439.1
C-H	CC(=O)Nc1cccc(S(=O)(=O)N[CH]Br)c1 + hydrogen atom, [H]	408.1
C-H	CC(=O)Nc1[c]c(S(=O)(=O)NCBr)ccc1 + hydrogen atom, [H]	483.1

### CC(=O)Nc1cccc(S(=O)(=O)NCC(=O)O)c1

bond	radicals formed	bond dissociation enthalpy (kJ/mol)
C-C	methyl radical, [CH3] + O=[C]Nc1cccc(S(=O)(=O)NCC(=O)O)c1	370.8
C-N	acetyl radical, C[C]=O + [NH]c1cccc(S(=O)(=O)NCC(=O)O)c1	353.7
C-N	CC([NH])=O + O=C(O)CNS(=O)(=O)c1c[c]ccc1	463.2
C-S	CC(=O)Nc1c[c]ccc1 + O=C(O)CN[S](=O)=O	361.1
N-S	CC(=O)Nc1cccc([S](=O)=O)c1 + [NH]CC(=O)O	311.8
C-N	CC(=O)Nc1cccc(S([NH])(=O)=O)c1 + [CH2]C(=O)O	358.0
C-C	[CH2]NS(=O)(=O)c1cccc(NC(C)=O)c1 + O=[C]O	367.8
C-O	CC(=O)Nc1cccc(S(=O)(=O)NC[C]=O)c1 + hydroxyl radical, [OH]	462.0
C-H	[CH2]C(=O)Nc1cccc(S(=O)(=O)NCC(=O)O)c1 + hydrogen atom, [H]	403.6
N-H	CC(=O)[N]c1cccc(S(=O)(=O)NCC(=O)O)c1 + hydrogen atom, [H]	402.4
C-H	CC(=O)Nc1[c]ccc(S(=O)(=O)NCC(=O)O)c1 + hydrogen atom, [H]	474.6
C-H	CC(=O)Nc1c[c]cc(S(=O)(=O)NCC(=O)O)c1 + hydrogen atom, [H]	472.9
C-H	CC(=O)Nc1cc[c]c(S(=O)(=O)NCC(=O)O)c1 + hydrogen atom, [H]	481.4
N-H	CC(=O)Nc1cccc(S(=O)(=O)[N]CC(=O)O)c1 + hydrogen atom, [H]	440.6
C-H	CC(=O)Nc1cccc(S(=O)(=O)N[CH]C(=O)O)c1 + hydrogen atom, [H]	359.3
O-H	CC(=O)Nc1cccc(S(=O)(=O)NCC([O])=O)c1 + hydrogen atom, [H]	467.7
C-H	CC(=O)Nc1[c]c(S(=O)(=O)NCC(=O)O)ccc1 + hydrogen atom, [H]	475.7

### CC(=O)Nc1cccc(S(=O)(=O)NCC2CC2)c1

bond	radicals formed	bond dissociation enthalpy (kJ/mol)
C-C	methyl radical, [CH3] + O=[C]Nc1cccc(S(=O)(=O)NCC2CC2)c1	372.0
C-N	acetyl radical, C[C]=O + [NH]c1cccc(S(=O)(=O)NCC2CC2)c1	351.7
C-N	CC([NH])=O + O=S(=O)(NCC1CC1)c1c[c]ccc1	461.6
C-S	CC(=O)Nc1c[c]ccc1 + O=[S](=O)NCC1CC1	357.2
N-S	CC(=O)Nc1cccc([S](=O)=O)c1 + [NH]CC1CC1	314.0
C-N	CC(=O)Nc1cccc(S([NH])(=O)=O)c1 + [CH2]C1CC1	367.5
C-C	[CH2]NS(=O)(=O)c1cccc(NC(C)=O)c1 + [CH]1CC1	397.7
C-H	[CH2]C(=O)Nc1cccc(S(=O)(=O)NCC2CC2)c1 + hydrogen atom, [H]	413.5
N-H	CC(=O)[N]c1cccc(S(=O)(=O)NCC2CC2)c1 + hydrogen atom, [H]	405.3
C-H	CC(=O)Nc1[c]ccc(S(=O)(=O)NCC2CC2)c1 + hydrogen atom, [H]	474.8
C-H	CC(=O)Nc1c[c]cc(S(=O)(=O)NCC2CC2)c1 + hydrogen atom, [H]	472.7
C-H	CC(=O)Nc1cc[c]c(S(=O)(=O)NCC2CC2)c1 + hydrogen atom, [H]	480.7
N-H	CC(=O)Nc1cccc(S(=O)(=O)[N]CC2CC2)c1 + hydrogen atom, [H]	425.5
C-H	CC(=O)Nc1cccc(S(=O)(=O)N[CH]C2CC2)c1 + hydrogen atom, [H]	394.1
C-H	CC(=O)Nc1cccc(S(=O)(=O)NC[C]2CC2)c1 + hydrogen atom, [H]	450.5
C-H	CC(=O)Nc1cccc(S(=O)(=O)NCC2[CH]C2)c1 + hydrogen atom, [H]	456.4
C-H	CC(=O)Nc1[c]c(S(=O)(=O)NCC2CC2)ccc1 + hydrogen atom, [H]	473.1

### CC(=O)Nc1cccc(S(=O)(=O)NCCN)c1

bond	radicals formed	bond dissociation enthalpy (kJ/mol)
C-C	methyl radical, [CH3] + NCCNS(=O)(=O)c1cccc(N[C]=O)c1	375.1
C-N	acetyl radical, C[C]=O + [NH]c1cccc(S(=O)(=O)NCCN)c1	358.0
C-N	CC([NH])=O + NCCNS(=O)(=O)c1c[c]ccc1	466.9
C-S	CC(=O)Nc1c[c]ccc1 + NCCN[S](=O)=O	361.9
N-S	CC(=O)Nc1cccc([S](=O)=O)c1 + [NH]CCN	322.4
C-N	CC(=O)Nc1cccc(S([NH])(=O)=O)c1 + [CH2]CN	392.6
C-C	[CH2]NS(=O)(=O)c1cccc(NC(C)=O)c1 + [CH2]N	342.2
C-N	[CH2]CNS(=O)(=O)c1cccc(NC(C)=O)c1 + amino radical, [NH2]	375.8
C-H	[CH2]C(=O)Nc1cccc(S(=O)(=O)NCCN)c1 + hydrogen atom, [H]	410.7
N-H	CC(=O)[N]c1cccc(S(=O)(=O)NCCN)c1 + hydrogen atom, [H]	404.5
C-H	CC(=O)Nc1[c]ccc(S(=O)(=O)NCCN)c1 + hydrogen atom, [H]	474.9
C-H	CC(=O)Nc1c[c]cc(S(=O)(=O)NCCN)c1 + hydrogen atom, [H]	473.6
C-H	CC(=O)Nc1cc[c]c(S(=O)(=O)NCCN)c1 + hydrogen atom, [H]	483.6
N-H	CC(=O)Nc1cccc(S(=O)(=O)[N]CCN)c1 + hydrogen atom, [H]	433.7
C-H	CC(=O)Nc1cccc(S(=O)(=O)N[CH]CN)c1 + hydrogen atom, [H]	395.8
C-H	CC(=O)Nc1cccc(S(=O)(=O)NC[CH]N)c1 + hydrogen atom, [H]	387.6
N-H	CC(=O)Nc1cccc(S(=O)(=O)NCC[NH])c1 + hydrogen atom, [H]	426.5
C-H	CC(=O)Nc1[c]c(S(=O)(=O)NCCN)ccc1 + hydrogen atom, [H]	474.7

### CC(=O)Nc1cccc(S(=O)(=O)NCCO)c1

bond	radicals formed	bond dissociation enthalpy (kJ/mol)
C-C	methyl radical, [CH3] + O=[C]Nc1cccc(S(=O)(=O)NCCO)c1	372.8
C-N	acetyl radical, C[C]=O + [NH]c1cccc(S(=O)(=O)NCCO)c1	354.2
C-N	CC([NH])=O + O=S(=O)(NCCO)c1c[c]ccc1	464.5
C-S	CC(=O)Nc1c[c]ccc1 + O=[S](=O)NCCO	359.6
N-S	CC(=O)Nc1cccc([S](=O)=O)c1 + [NH]CCO	312.9
C-N	CC(=O)Nc1cccc(S([NH])(=O)=O)c1 + [CH2]CO	385.2
C-C	[CH2]NS(=O)(=O)c1cccc(NC(C)=O)c1 + [CH2]O	353.0
C-O	[CH2]CNS(=O)(=O)c1cccc(NC(C)=O)c1 + hydroxyl radical, [OH]	404.4
C-H	[CH2]C(=O)Nc1cccc(S(=O)(=O)NCCO)c1 + hydrogen atom, [H]	412.6
N-H	CC(=O)[N]c1cccc(S(=O)(=O)NCCO)c1 + hydrogen atom, [H]	405.0
C-H	CC(=O)Nc1[c]ccc(S(=O)(=O)NCCO)c1 + hydrogen atom, [H]	474.1
C-H	CC(=O)Nc1c[c]cc(S(=O)(=O)NCCO)c1 + hydrogen atom, [H]	474.3
C-H	CC(=O)Nc1cc[c]c(S(=O)(=O)NCCO)c1 + hydrogen atom, [H]	484.6
N-H	CC(=O)Nc1cccc(S(=O)(=O)[N]CCO)c1 + hydrogen atom, [H]	424.8
C-H	CC(=O)Nc1cccc(S(=O)(=O)N[CH]CO)c1 + hydrogen atom, [H]	396.3
C-H	CC(=O)Nc1cccc(S(=O)(=O)NC[CH]O)c1 + hydrogen atom, [H]	397.2
O-H	CC(=O)Nc1cccc(S(=O)(=O)NCC[O])c1 + hydrogen atom, [H]	445.7
C-H	CC(=O)Nc1[c]c(S(=O)(=O)NCCO)ccc1 + hydrogen atom, [H]	473.6

### CC(=O)Nc1cccc(S(=O)(=O)NCN(C)C)c1

bond	radicals formed	bond dissociation enthalpy (kJ/mol)
C-C	methyl radical, [CH3] + CN(C)CNS(=O)(=O)c1cccc(N[C]=O)c1	370.1
C-N	acetyl radical, C[C]=O + CN(C)CNS(=O)(=O)c1cccc([NH])c1	351.9
C-N	CC([NH])=O + CN(C)CNS(=O)(=O)c1c[c]ccc1	460.9
C-S	CC(=O)Nc1c[c]ccc1 + CN(C)CN[S](=O)=O	355.5
N-S	CC(=O)Nc1cccc([S](=O)=O)c1 + CN(C)C[NH]	312.2
C-N	CC(=O)Nc1cccc(S([NH])(=O)=O)c1 + [CH2]N(C)C	350.9
C-N	[CH2]NS(=O)(=O)c1cccc(NC(C)=O)c1 + C[N]C	324.1
C-N	C[N]CNS(=O)(=O)c1cccc(NC(C)=O)c1 + methyl radical, [CH3]	334.4
C-H	[CH2]C(=O)Nc1cccc(S(=O)(=O)NCN(C)C)c1 + hydrogen atom, [H]	407.9
N-H	CC(=O)[N]c1cccc(S(=O)(=O)NCN(C)C)c1 + hydrogen atom, [H]	406.4
C-H	CC(=O)Nc1[c]ccc(S(=O)(=O)NCN(C)C)c1 + hydrogen atom, [H]	475.0
C-H	CC(=O)Nc1c[c]cc(S(=O)(=O)NCN(C)C)c1 + hydrogen atom, [H]	472.6
C-H	CC(=O)Nc1cc[c]c(S(=O)(=O)NCN(C)C)c1 + hydrogen atom, [H]	479.1
N-H	CC(=O)Nc1cccc(S(=O)(=O)[N]CN(C)C)c1 + hydrogen atom, [H]	422.3
C-H	CC(=O)Nc1cccc(S(=O)(=O)N[CH]N(C)C)c1 + hydrogen atom, [H]	382.3
C-H	[CH2]N(C)CNS(=O)(=O)c1cccc(NC(C)=O)c1 + hydrogen atom, [H]	392.3
C-H	CC(=O)Nc1[c]c(S(=O)(=O)NCN(C)C)ccc1 + hydrogen atom, [H]	475.8